## Conformers (computed, isolated molecules, atoms numbered as in the SMILES, hydrogens last, from a machine-learned potential, ±0.004 eV)

### C/N=C(/Cc1ccc(Cl)cc1)c1ccc(F)cc1

{"conformer": "1", "shape": "N2-C3-C4-C5 110°; C3-C4-C5-C6 105°; N2-C3-C12-C13 -66°", "energy_above_the_lowest_ev": 0.000}
{"conformer": "2", "shape": "N2-C3-C4-C5 -109°; C3-C4-C5-C6 75°; N2-C3-C12-C13 -111°", "energy_above_the_lowest_ev": 0.001}
{"conformer": "3", "shape": "N2-C3-C4-C5 -112°; C3-C4-C5-C6 -103°; N2-C3-C12-C13 -99°", "energy_above_the_lowest_ev": 0.003}
{"conformer": "4", "shape": "N2-C3-C4-C5 -108°; C3-C4-C5-C6 67°; N2-C3-C12-C13 -78°", "energy_above_the_lowest_ev": 0.006}

### C/N=C(/Cc1ccc(Cl)cc1)c1cccs1

{"conformer": "1", "shape": "N2-C3-C4-C5 109°; C3-C4-C5-C6 -67°; N2-C3-C12-C13 -45°", "energy_above_the_lowest_ev": 0.000}
{"conformer": "2", "shape": "N2-C3-C4-C5 -104°; C3-C4-C5-C6 -129°; N2-C3-C12-C13 -46°", "energy_above_the_lowest_ev": 0.015}
{"conformer": "3", "shape": "N2-C3-C4-C5 113°; C3-C4-C5-C6 101°; N2-C3-C12-C13 127°", "energy_above_the_lowest_ev": 0.027}
{"conformer": "4", "shape": "N2-C3-C4-C5 -112°; C3-C4-C5-C6 72°; N2-C3-C12-C13 -122°", "energy_above_the_lowest_ev": 0.027}
{"conformer": "5", "shape": "N2-C3-C4-C5 -113°; C3-C4-C5-C6 -101°; N2-C3-C12-C13 -115°", "energy_above_the_lowest_ev": 0.028}

### C/N=C(/Cc1ccc(F)cc1)C(C)C

{"conformer": "1", "shape": "N2-C3-C4-C5 -108°; C3-C4-C5-C6 -124°; N2-C3-C12-C13 -147°", "energy_above_the_lowest_ev": 0.000}
{"conformer": "2", "shape": "N2-C3-C4-C5 -94°; C3-C4-C5-C6 -130°; N2-C3-C12-C13 141°", "energy_above_the_lowest_ev": 0.008}
{"conformer": "3", "shape": "N2-C3-C4-C5 93°; C3-C4-C5-C6 -54°; N2-C3-C12-C13 -112°", "energy_above_the_lowest_ev": 0.034}
{"conformer": "4", "shape": "N2-C3-C4-C5 -11°; C3-C4-C5-C6 -91°; N2-C3-C12-C13 -141°", "energy_above_the_lowest_ev": 0.070}

### C/N=C(\Cc1ccc(F)cc1)C(C)C

{"conformer": "1", "shape": "N2-C3-C4-C5 -100°; C3-C4-C5-C6 -144°; N2-C3-C12-C13 -95°", "energy_above_the_lowest_ev": 0.000}
{"conformer": "2", "shape": "N2-C3-C4-C5 -103°; C3-C4-C5-C6 -139°; N2-C3-C12-C13 -92°", "energy_above_the_lowest_ev": 0.001}
{"conformer": "3", "shape": "N2-C3-C4-C5 -66°; C3-C4-C5-C6 164°; N2-C3-C12-C13 -11°", "energy_above_the_lowest_ev": 0.007}
{"conformer": "4", "shape": "N2-C3-C4-C5 86°; C3-C4-C5-C6 156°; N2-C3-C12-C13 -129°", "energy_above_the_lowest_ev": 0.015}
{"conformer": "5", "shape": "N2-C3-C4-C5 -89°; C3-C4-C5-C6 23°; N2-C3-C12-C13 -103°", "energy_above_the_lowest_ev": 0.019}

### C/N=C(/Cc1ccc(F)cc1)C(N)=O

{"conformer": "1", "shape": "N2-C3-C4-C5 119°; C3-C4-C5-C6 -82°; N2-C3-C12-N13 -69°; C3-C12-N13-H24 -171°", "energy_above_the_lowest_ev": 0.000}
{"conformer": "2", "shape": "N2-C3-C4-C5 -115°; C3-C4-C5-C6 -103°; N2-C3-C12-N13 77°; C3-C12-N13-H24 13°", "energy_above_the_lowest_ev": 0.001}
{"conformer": "3", "shape": "N2-C3-C4-C5 112°; C3-C4-C5-C6 110°; N2-C3-C12-N13 -80°; C3-C12-N13-H24 -14°", "energy_above_the_lowest_ev": 0.002}
{"conformer": "4", "shape": "N2-C3-C4-C5 109°; C3-C4-C5-C6 -62°; N2-C3-C12-N13 -95°; C3-C12-N13-H24 -14°", "energy_above_the_lowest_ev": 0.002}
{"conformer": "5", "shape": "N2-C3-C4-C5 -118°; C3-C4-C5-C6 -120°; N2-C3-C12-N13 -129°; C3-C12-N13-H24 176°", "energy_above_the_lowest_ev": 0.086}

### C/N=C(/Cc1ccc(F)cc1)C1CC1

{"conformer": "1", "shape": "N2-C3-C4-C5 -97°; C3-C4-C5-C6 -134°; N2-C3-C12-C13 163°", "energy_above_the_lowest_ev": 0.000}
{"conformer": "2", "shape": "N2-C3-C4-C5 -106°; C3-C4-C5-C6 -124°; N2-C3-C12-C13 113°", "energy_above_the_lowest_ev": 0.007}
{"conformer": "3", "shape": "N2-C3-C4-C5 -114°; C3-C4-C5-C6 69°; N2-C3-C12-C13 -134°", "energy_above_the_lowest_ev": 0.047}
{"conformer": "4", "shape": "N2-C3-C4-C5 118°; C3-C4-C5-C6 114°; N2-C3-C12-C13 145°", "energy_above_the_lowest_ev": 0.050}